# Reaction energies, calculated (isolated molecules, 298.15 K, ±2 kJ/mol)

reaction	ΔH (kJ/mol)
C=C(C=NC)C1CC1 + water (O) -> C=C(C=O)C1CC1 + methylamine (CN)	21
CC(O)(C=O)C1CC1 -> C=C(C=O)C1CC1 + water (O)	50
isopropenylcyclopropane (C=C(C)C1CC1) + formaldehyde (C=O) -> C=C(C=O)C1CC1 + methane (C)	-53
C=C(C1CC1)C(O)OC -> C=C(C=O)C1CC1 + methanol (CO)	33
O=CC(CCl)C1CC1 -> C=C(C=O)C1CC1 + hydrogen chloride (Cl)	39
C=C(C=NO)C1CC1 + water (O) -> C=C(C=O)C1CC1 + hydroxylamine (NO)	54
O=CC(CO)C1CC1 -> C=C(C=O)C1CC1 + water (O)	25
O=CC(CBr)C1CC1 -> C=C(C=O)C1CC1 + hydrogen bromide (Br)	48
CC(O)CCCS -> CC(=O)CCCS + hydrogen ([H][H])	53
CC(O)(O)CCCS -> CC(=O)CCCS + water (O)	17
COC(C)(O)CCCS -> CC(=O)CCCS + methanol (CO)	29
CCCC(C)=O + methanethiol (CS) -> CC(=O)CCCS + methane (C)	-19
CC(O)(C#N)CCCS -> CC(=O)CCCS + hydrogen cyanide (C#N)	40
CN=C(C)CCCS + water (O) -> CC(=O)CCCS + methylamine (CN)	0
CC(=O)CC(Cl)CS + hydrogen chloride (Cl) -> CC(=O)CCCS + chlorine (ClCl)	130
O=C(CCl)CCCS + hydrogen chloride (Cl) -> CC(=O)CCCS + chlorine (ClCl)	104
CCc1nccnc1Cl + hydrogen chloride (Cl) -> CCc1cnccn1 + chlorine (ClCl)	127
CCc1nccnc1[N+](=O)[O-] + water (O) -> CCc1cnccn1 + nitric acid (O[N+](=O)[O-])	108
CCc1cnc(Cl)cn1 + hydrogen chloride (Cl) -> CCc1cnccn1 + chlorine (ClCl)	125
CCc1cnc([N+](=O)[O-])cn1 + water (O) -> CCc1cnccn1 + nitric acid (O[N+](=O)[O-])	113
CC(Cl)c1cnccn1 + hydrogen chloride (Cl) -> CCc1cnccn1 + chlorine (ClCl)	120
ClCCc1cnccn1 + hydrogen chloride (Cl) -> CCc1cnccn1 + chlorine (ClCl)	120
C1=CCC(c2ccn[nH]2)CC1 -> C=Cc1ccn[nH]1 + 1,3-butadiene (C=CC=C)	159
CC(Br)c1ccn[nH]1 -> C=Cc1ccn[nH]1 + hydrogen bromide (Br)	65
OCCc1ccn[nH]1 -> C=Cc1ccn[nH]1 + water (O)	36
C=Cc1[nH]ncc1[N+](=O)[O-] + water (O) -> C=Cc1ccn[nH]1 + nitric acid (O[N+](=O)[O-])	116
C=Cc1cc([N+](=O)[O-])n[nH]1 + water (O) -> C=Cc1ccn[nH]1 + nitric acid (O[N+](=O)[O-])	110
CC(Cl)c1ccn[nH]1 -> C=Cc1ccn[nH]1 + hydrogen chloride (Cl)	56
BrCC(Br)c1ccn[nH]1 -> C=Cc1ccn[nH]1 + bromine (BrBr)	103
ethylene (C=C) + Cc1ccn[nH]1 -> C=Cc1ccn[nH]1 + methane (C)	-28
CCC1CC1CC(=O)O -> C=CC1CC1CC(=O)O + hydrogen ([H][H])	126
C=CCC(C)CC(=O)O -> C=CC1CC1CC(=O)O + hydrogen ([H][H])	152
O=C(O)CC1CC1CCBr -> C=CC1CC1CC(=O)O + hydrogen bromide (Br)	72
C=CC1CC1CC + formic acid (O=CO) -> C=CC1CC1CC(=O)O + methane (C)	-39
O=C(O)CC1CC1C(Br)CBr -> C=CC1CC1CC(=O)O + bromine (BrBr)	129
C=CC(C)CCC(=O)O -> C=CC1CC1CC(=O)O + hydrogen ([H][H])	153
C=CC1CC1(Cl)CC(=O)O + hydrogen chloride (Cl) -> C=CC1CC1CC(=O)O + chlorine (ClCl)	120
C=CC1CC1C + carbon dioxide (O=C=O) -> C=CC1CC1CC(=O)O	28
C=NOC(=O)COCCl + hydrogen chloride (Cl) -> C=NOC(=O)COC + chlorine (ClCl)	136
C=NOC(=O)C(Cl)OC + hydrogen chloride (Cl) -> C=NOC(=O)COC + chlorine (ClCl)	120
C=NOC(C)=O + dimethyl ether (COC) -> C=NOC(=O)COC + methane (C)	-7
C=NOC=O + CCOC -> C=NOC(=O)COC + methane (C)	-18
CNOC(=O)COC -> C=NOC(=O)COC + hydrogen ([H][H])	90
O=[N+]([O-])c1cc[nH]c1NO + water (O) -> ONc1ccc[nH]1 + nitric acid (O[N+](=O)[O-])	144
ONc1ccc(Cl)[nH]1 + hydrogen chloride (Cl) -> ONc1ccc[nH]1 + chlorine (ClCl)	113
O=[N+]([O-])c1ccc(NO)[nH]1 + water (O) -> ONc1ccc[nH]1 + nitric acid (O[N+](=O)[O-])	132
ONc1[nH]ccc1Cl + hydrogen chloride (Cl) -> ONc1ccc[nH]1 + chlorine (ClCl)	116
CCBCC(C)=O + chloromethane (CCl) -> CC(=O)CBCCCl + methane (C)	-24
CN=C(C)CBCCCl + water (O) -> CC(=O)CBCCCl + methylamine (CN)	-4
O=C(CCl)CBCCCl + hydrogen chloride (Cl) -> CC(=O)CBCCCl + chlorine (ClCl)	112
CBCCCl + acetone (CC(C)=O) -> CC(=O)CBCCCl + methane (C)	-11
CC(=O)CBC(Cl)CCl + hydrogen chloride (Cl) -> CC(=O)CBCCCl + chlorine (ClCl)	118
CC(=O)CBCCO + hydrogen chloride (Cl) -> CC(=O)CBCCCl + water (O)	-26
COC(C)(O)CBCCCl -> CC(=O)CBCCCl + methanol (CO)	27
Sc1ccc(SCCl)cn1 + hydrogen chloride (Cl) -> CSc1ccc(S)nc1 + chlorine (ClCl)	115
CSc1cnc(S)c(Cl)c1 + hydrogen chloride (Cl) -> CSc1ccc(S)nc1 + chlorine (ClCl)	120
CSc1ccc(S)nc1[N+](=O)[O-] + water (O) -> CSc1ccc(S)nc1 + nitric acid (O[N+](=O)[O-])	108
CS(=O)c1ccc(S)nc1 + water (O) -> CSc1ccc(S)nc1 + hydrogen peroxide (OO)	212
CSc1cnc(S)cc1[N+](=O)[O-] + water (O) -> CSc1ccc(S)nc1 + nitric acid (O[N+](=O)[O-])	101
CSc1cnc(S)cc1Cl + hydrogen chloride (Cl) -> CSc1ccc(S)nc1 + chlorine (ClCl)	120
[N-]=[N+]=NCC(=O)CC=NO + water (O) -> [N-]=[N+]=NCC(=O)CC=O + hydroxylamine (NO)	56
CC(=O)CN=[N+]=[N-] + acetaldehyde (CC=O) -> [N-]=[N+]=NCC(=O)CC=O + methane (C)	-2
COC(O)(CC=O)CN=[N+]=[N-] -> [N-]=[N+]=NCC(=O)CC=O + methanol (CO)	56
CN=C(CC=O)CN=[N+]=[N-] + water (O) -> [N-]=[N+]=NCC(=O)CC=O + methylamine (CN)	7
[N-]=[N+]=NCC(=O)CCO -> [N-]=[N+]=NCC(=O)CC=O + hydrogen ([H][H])	84
[N-]=[N+]=NCC(CC=O)=NO + water (O) -> [N-]=[N+]=NCC(=O)CC=O + hydroxylamine (NO)	52
CN=CCC(=O)CN=[N+]=[N-] + water (O) -> [N-]=[N+]=NCC(=O)CC=O + methylamine (CN)	23
O=CCC(=O)Cn1ccnn1 -> [N-]=[N+]=NCC(=O)CC=O + acetylene (C#C)	281
cyclopropylbenzene (c1ccc(C2CC2)cc1) -> C1=C(c2ccccc2)C1 + hydrogen ([H][H])	208
OC1CC1c1ccccc1 -> C1=C(c2ccccc2)C1 + water (O)	121
O=[N+]([O-])c1ccccc1C1=CC1 + water (O) -> C1=C(c2ccccc2)C1 + nitric acid (O[N+](=O)[O-])	112
ClC1(c2ccccc2)CC1 -> C1=C(c2ccccc2)C1 + hydrogen chloride (Cl)	141
BrC1(c2ccccc2)CC1 -> C1=C(c2ccccc2)C1 + hydrogen bromide (Br)	150
O=[N+]([O-])c1ccc(C2=CC2)cc1 + water (O) -> C1=C(c2ccccc2)C1 + nitric acid (O[N+](=O)[O-])	127
Clc1cccc(C2=CC2)c1 + hydrogen chloride (Cl) -> C1=C(c2ccccc2)C1 + chlorine (ClCl)	122
BrC1CC1(Br)c1ccccc1 -> C1=C(c2ccccc2)C1 + bromine (BrBr)	187
CC=CC(O)OC -> CC=C=COC + water (O)	115
COC=C(Br)C(C)Br -> CC=C=COC + bromine (BrBr)	165
COC=C=CCCl + hydrogen chloride (Cl) -> CC=C=COC + chlorine (ClCl)	115
CC=C(Br)C(Br)OC -> CC=C=COC + bromine (BrBr)	171
COC=CC(C)Br -> CC=C=COC + hydrogen bromide (Br)	132
COC=CC(C)Cl -> CC=C=COC + hydrogen chloride (Cl)	122
CCC(O)=COC -> CC=C=COC + water (O)	110
CC=C(Cl)COC -> CC=C=COC + hydrogen chloride (Cl)	107